Conformers (calculated, isolated molecules, atoms numbered as in the SMILES, hydrogens last, ±0.4 kJ/mol)

O=C(Nc1ccccc1)N1CC[C@H]2[C@@H](SCF)S[C@@H]2C1:

| conformer | shape | relative energy (kJ/mol) |
| --- | --- | --- |
| 1 | O1-C2-N3-C4 -1°; C2-N3-C4-C5 27°; O1-C2-N10-C11 -147°; C13-C14-S15-C16 163°; C14-S15-C16-F17 70° | 0.0 |
| 2 | O1-C2-N3-C4 138°; C2-N3-C4-C5 -13°; O1-C2-N10-C11 -2°; C13-C14-S15-C16 165°; C14-S15-C16-F17 69° | 1.3 |
| 3 | O1-C2-N3-C4 -1°; C2-N3-C4-C5 -150°; O1-C2-N10-C11 -147°; C13-C14-S15-C16 66°; C14-S15-C16-F17 -80° | 1.4 |
| 4 | O1-C2-N3-C4 -135°; C2-N3-C4-C5 6°; O1-C2-N10-C11 -146°; C13-C14-S15-C16 164°; C14-S15-C16-F17 69° | 2.0 |
| 5 | O1-C2-N3-C4 0°; C2-N3-C4-C5 156°; O1-C2-N10-C11 4°; C13-C14-S15-C16 67°; C14-S15-C16-F17 -79° | 2.9 |

CCC[C@H](CO)OC:

| conformer | shape | relative energy (kJ/mol) |
| --- | --- | --- |
| 1 | C1-C2-C3-C4 177°; C2-C3-C4-C5 65°; C3-C4-C5-O6 176°; C4-C5-O6-H19 51°; C3-C4-O7-C8 -73° | 0.0 |
| 2 | C1-C2-C3-C4 -59°; C2-C3-C4-C5 -60°; C3-C4-C5-O6 -177°; C4-C5-O6-H19 48°; C3-C4-O7-C8 -81°; hydrogen bond O6-H···O7 2.21 Å | 1.5 |
| 3 | C1-C2-C3-C4 60°; C2-C3-C4-C5 176°; C3-C4-C5-O6 -66°; C4-C5-O6-H19 -41°; C3-C4-O7-C8 -159°; hydrogen bond O6-H···O7 2.25 Å | 1.9 |
| 4 | C1-C2-C3-C4 65°; C2-C3-C4-C5 51°; C3-C4-C5-O6 174°; C4-C5-O6-H19 51°; C3-C4-O7-C8 -75° | 5.4 |
| 5 | C1-C2-C3-C4 61°; C2-C3-C4-C5 177°; C3-C4-C5-O6 -178°; C4-C5-O6-H19 33°; C3-C4-O7-C8 59°; hydrogen bond O6-H···O7 2.20 Å | 6.0 |

OCc1cccc(C2CC2)c1:

| conformer | shape | relative energy (kJ/mol) |
| --- | --- | --- |
| 1 | H12-O1-C2-C3 -53°; O1-C2-C3-C4 133°; C6-C7-C8-C9 -147° | 0.0 |
| 2 | H12-O1-C2-C3 53°; O1-C2-C3-C4 -132°; C6-C7-C8-C9 35° | 0.3 |
| 3 | H12-O1-C2-C3 -52°; O1-C2-C3-C4 118°; C6-C7-C8-C9 130° | 4.8 |
| 4 | H12-O1-C2-C3 173°; O1-C2-C3-C4 -27°; C6-C7-C8-C9 126° | 9.0 |

NC(=O)C[C@H](Br)c1ccc(C(F)(F)F)cc1:

| conformer | shape | relative energy (kJ/mol) |
| --- | --- | --- |
| 1 | H17-N1-C2-O3 -3°; N1-C2-C4-C5 -137°; C2-C4-C5-Br6 -171°; C4-C5-C7-C8 72°; C9-C10-C11-F12 140° | 0.0 |
| 2 | H17-N1-C2-O3 2°; N1-C2-C4-C5 -148°; C2-C4-C5-Br6 -171°; C4-C5-C7-C8 -112°; C9-C10-C11-F12 -165° | 0.3 |
| 3 | H17-N1-C2-O3 166°; N1-C2-C4-C5 136°; C2-C4-C5-Br6 -68°; C4-C5-C7-C8 61°; C9-C10-C11-F12 -139° | 1.8 |
| 4 | H17-N1-C2-O3 8°; N1-C2-C4-C5 134°; C2-C4-C5-Br6 -69°; C4-C5-C7-C8 -132°; C9-C10-C11-F12 -153° | 2.1 |
| 5 | H17-N1-C2-O3 -168°; N1-C2-C4-C5 62°; C2-C4-C5-Br6 180°; C4-C5-C7-C8 -157°; C9-C10-C11-F12 -70° | 10.5 |

CS(=O)(=O)CC1CCC1:

| conformer | shape | relative energy (kJ/mol) |
| --- | --- | --- |
| 1 | C1-S2-C5-C6 -69°; S2-C5-C6-C7 78° | 0.0 |
| 2 | C1-S2-C5-C6 -178°; S2-C5-C6-C7 -176° | 0.1 |
| 3 | C1-S2-C5-C6 -63°; S2-C5-C6-C7 -68° | 1.0 |
| 4 | C1-S2-C5-C6 -176°; S2-C5-C6-C7 -178° | 4.8 |
| 5 | C1-S2-C5-C6 -67°; S2-C5-C6-C7 -78° | 4.9 |

CC(C)(C)n1nc(F)nc1CCl:

| conformer | shape | relative energy (kJ/mol) |
| --- | --- | --- |
| 1 | C1-C2-N5-N6 -162°; N9-C10-C11-Cl12 -103° | 0.0 |
| 2 | C1-C2-N5-N6 15°; N9-C10-C11-Cl12 -89° | 4.8 |